Bond dissociation enthalpies (computed, gas phase, 298.15 K, machine-learned potential, ±0.5 kcal/mol):

CC(=O)c1cnc(CN)cn1:

| bond | radicals formed | bond dissociation enthalpy (kcal/mol) |
| --- | --- | --- |
| C-C | methyl radical, [CH3] + NCc1cnc([C]=O)cn1 | 88.5 |
| C-C | acetyl radical, C[C]=O + NCc1cn[c]cn1 | 93.4 |
| C-C | CC(=O)c1cn[c]cn1 + [CH2]N | 92.9 |
| C-N | [CH2]c1cnc(C(C)=O)cn1 + amino radical, [NH2] | 73.4 |
| C-H | [CH2]C(=O)c1cnc(CN)cn1 + hydrogen atom, [H] | 95.6 |
| C-H | CC(=O)c1[c]nc(CN)cn1 + hydrogen atom, [H] | 108.7 |
| C-H | CC(=O)c1cnc([CH]N)cn1 + hydrogen atom, [H] | 72.7 |
| N-H | CC(=O)c1cnc(C[NH])cn1 + hydrogen atom, [H] | 99.7 |
| C-H | CC(=O)c1cnc(CN)[c]n1 + hydrogen atom, [H] | 107.2 |

CC(=O)c1cnc(CO)cn1:

| bond | radicals formed | bond dissociation enthalpy (kcal/mol) |
| --- | --- | --- |
| C-C | methyl radical, [CH3] + O=[C]c1cnc(CO)cn1 | 88.8 |
| C-C | acetyl radical, C[C]=O + OCc1cn[c]cn1 | 94.3 |
| C-C | CC(=O)c1cn[c]cn1 + [CH2]O | 97.6 |
| C-O | [CH2]c1cnc(C(C)=O)cn1 + hydroxyl radical, [OH] | 82.3 |
| C-H | [CH2]C(=O)c1cnc(CO)cn1 + hydrogen atom, [H] | 95.6 |
| C-H | CC(=O)c1[c]nc(CO)cn1 + hydrogen atom, [H] | 110.2 |
| C-H | CC(=O)c1cnc([CH]O)cn1 + hydrogen atom, [H] | 76.9 |
| O-H | CC(=O)c1cnc(C[O])cn1 + hydrogen atom, [H] | 106.4 |
| C-H | CC(=O)c1cnc(CO)[c]n1 + hydrogen atom, [H] | 107.4 |

CC(=O)c1cnc(O)cn1:

| bond | radicals formed | bond dissociation enthalpy (kcal/mol) |
| --- | --- | --- |
| C-C | methyl radical, [CH3] + O=[C]c1cnc(O)cn1 | 88.4 |
| C-C | acetyl radical, C[C]=O + Oc1cn[c]cn1 | 96.0 |
| C-O | CC(=O)c1cn[c]cn1 + hydroxyl radical, [OH] | 115.3 |
| C-H | [CH2]C(=O)c1cnc(O)cn1 + hydrogen atom, [H] | 95.7 |
| C-H | CC(=O)c1[c]nc(O)cn1 + hydrogen atom, [H] | 110.3 |
| O-H | CC(=O)c1cnc([O])cn1 + hydrogen atom, [H] | 96.8 |
| C-H | CC(=O)c1cnc(O)[c]n1 + hydrogen atom, [H] | 108.3 |

CC(=O)c1cnc(S(C)(=O)=O)cn1:

| bond | radicals formed | bond dissociation enthalpy (kcal/mol) |
| --- | --- | --- |
| C-C | methyl radical, [CH3] + CS(=O)(=O)c1cnc([C]=O)cn1 | 89.7 |
| C-C | acetyl radical, C[C]=O + CS(=O)(=O)c1cn[c]cn1 | 93.1 |
| C-S | CC(=O)c1cn[c]cn1 + C[S](=O)=O | 74.5 |
| C-S | CC(=O)c1cnc([S](=O)=O)cn1 + methyl radical, [CH3] | 73.5 |
| C-H | [CH2]C(=O)c1cnc(S(C)(=O)=O)cn1 + hydrogen atom, [H] | 95.5 |
| C-H | CC(=O)c1[c]nc(S(C)(=O)=O)cn1 + hydrogen atom, [H] | 110.4 |
| C-H | [CH2]S(=O)(=O)c1cnc(C(C)=O)cn1 + hydrogen atom, [H] | 104.8 |
| C-H | CC(=O)c1cnc(S(C)(=O)=O)[c]n1 + hydrogen atom, [H] | 110.3 |

CC(=O)c1cnc(S)cn1:

| bond | radicals formed | bond dissociation enthalpy (kcal/mol) |
| --- | --- | --- |
| C-C | methyl radical, [CH3] + O=[C]c1cnc(S)cn1 | 88.6 |
| C-C | acetyl radical, C[C]=O + Sc1cn[c]cn1 | 94.8 |
| C-S | CC(=O)c1cn[c]cn1 + sulfanyl radical, [SH] | 85.4 |
| C-H | [CH2]C(=O)c1cnc(S)cn1 + hydrogen atom, [H] | 95.6 |
| C-H | CC(=O)c1[c]nc(S)cn1 + hydrogen atom, [H] | 109.6 |
| S-H | CC(=O)c1cnc([S])cn1 + hydrogen atom, [H] | 86.7 |
| C-H | CC(=O)c1cnc(S)[c]n1 + hydrogen atom, [H] | 107.5 |

CC(=O)c1cnccn1:

| bond | radicals formed | bond dissociation enthalpy (kcal/mol) |
| --- | --- | --- |
| C-C | methyl radical, [CH3] + O=[C]c1cnccn1 | 88.7 |
| C-C | acetyl radical, C[C]=O + [c]1cnccn1 | 93.0 |
| C-H | [CH2]C(=O)c1cnccn1 + hydrogen atom, [H] | 95.6 |
| C-H | CC(=O)c1[c]nccn1 + hydrogen atom, [H] | 109.1 |
| C-H | CC(=O)c1cn[c]cn1 + hydrogen atom, [H] | 107.8 |
| C-H | CC(=O)c1cnc[c]n1 + hydrogen atom, [H] | 107.9 |